Computed conformers (gas phase, atoms numbered as in the SMILES, hydrogens last, from a machine-learned potential, ±0.1 kcal/mol)

CO[C@@]1([N+](=O)[O-])CCN(/C=C/S)[C@H](/C=N/c2cccnc2O)C1:

{"conformer": "1", "shape": "C1-O2-C3-N4 -54°; O2-C3-N4-O5 111°; C8-N9-C10-C11 -9°; C10-C11-S12-H33 -114°; N9-C13-C14-N15 -132°", "energy_above_the_lowest_kcal_per_mol": 0.00}
{"conformer": "2", "shape": "C1-O2-C3-N4 -71°; O2-C3-N4-O5 -16°; C8-N9-C10-C11 155°; C10-C11-S12-H33 -112°; N9-C13-C14-N15 133°", "energy_above_the_lowest_kcal_per_mol": 0.03}
{"conformer": "3", "shape": "C1-O2-C3-N4 -71°; O2-C3-N4-O5 -16°; C8-N9-C10-C11 149°; C10-C11-S12-H33 6°; N9-C13-C14-N15 127°", "energy_above_the_lowest_kcal_per_mol": 2.15}
{"conformer": "4", "shape": "C1-O2-C3-N4 75°; O2-C3-N4-O5 179°; C8-N9-C10-C11 -17°; C10-C11-S12-H33 -112°; N9-C13-C14-N15 126°", "energy_above_the_lowest_kcal_per_mol": 2.52}
{"conformer": "5", "shape": "C1-O2-C3-N4 -70°; O2-C3-N4-O5 162°; C8-N9-C10-C11 -19°; C10-C11-S12-H33 -16°; N9-C13-C14-N15 134°", "energy_above_the_lowest_kcal_per_mol": 4.48}

CP(C)[C@@H](CO)c1cccc(/N=N/[C@@H]2CO[C@@H](F)C[C@H]2N)c1:

{"conformer": "1", "shape": "C1-P2-C4-C5 78°; P2-C4-C5-O6 56°; C4-C5-O6-H32 -54°; P2-C4-C7-C8 -65°; C10-C11-N12-N13 -180°; N13 on C14 equatorial; F18 on C17 equatorial; N21 on C20 equatorial", "energy_above_the_lowest_kcal_per_mol": 0.00}
{"conformer": "2", "shape": "C1-P2-C4-C5 77°; P2-C4-C5-O6 59°; C4-C5-O6-H32 -56°; P2-C4-C7-C8 121°; C10-C11-N12-N13 11°; N13 on C14 equatorial; F18 on C17 equatorial; N21 on C20 equatorial", "energy_above_the_lowest_kcal_per_mol": 0.37}
{"conformer": "3", "shape": "C1-P2-C4-C5 177°; P2-C4-C5-O6 -173°; C4-C5-O6-H32 178°; P2-C4-C7-C8 -86°; C10-C11-N12-N13 -3°; N13 on C14 equatorial; F18 on C17 equatorial; N21 on C20 equatorial", "energy_above_the_lowest_kcal_per_mol": 0.91}
{"conformer": "4", "shape": "C1-P2-C4-C5 163°; P2-C4-C5-O6 57°; C4-C5-O6-H32 63°; P2-C4-C7-C8 135°; C10-C11-N12-N13 -5°", "energy_above_the_lowest_kcal_per_mol": 1.69}
{"conformer": "5", "shape": "C1-P2-C4-C5 171°; P2-C4-C5-O6 -64°; C4-C5-O6-H32 55°; P2-C4-C7-C8 93°; C10-C11-N12-N13 -4°", "energy_above_the_lowest_kcal_per_mol": 1.77}

CP(C)[C@@H](CO)c1cccc(/N=N/[C@H]2CO[C@@H](F)C[C@H]2N)c1:

{"conformer": "1", "shape": "C1-P2-C4-C5 -89°; P2-C4-C5-O6 55°; C4-C5-O6-H32 179°; P2-C4-C7-C8 93°; C10-C11-N12-N13 -168°; N13 on C14 axial; F18 on C17 equatorial; N21 on C20 equatorial", "energy_above_the_lowest_kcal_per_mol": 0.00}
{"conformer": "2", "shape": "C1-P2-C4-C5 -96°; P2-C4-C5-O6 51°; C4-C5-O6-H32 -78°; P2-C4-C7-C8 91°; C10-C11-N12-N13 9°; N13 on C14 axial; F18 on C17 equatorial; N21 on C20 equatorial", "energy_above_the_lowest_kcal_per_mol": 0.13}
{"conformer": "3", "shape": "C1-P2-C4-C5 -96°; P2-C4-C5-O6 52°; C4-C5-O6-H32 -79°; P2-C4-C7-C8 -88°; C10-C11-N12-N13 20°; N13 on C14 axial; F18 on C17 equatorial; N21 on C20 equatorial", "energy_above_the_lowest_kcal_per_mol": 0.41}
{"conformer": "4", "shape": "C1-P2-C4-C5 -85°; P2-C4-C5-O6 -63°; C4-C5-O6-H32 53°; P2-C4-C7-C8 94°; C10-C11-N12-N13 -11°; N13 on C14 axial; F18 on C17 equatorial; N21 on C20 equatorial", "energy_above_the_lowest_kcal_per_mol": 0.98}
{"conformer": "5", "shape": "C1-P2-C4-C5 -165°; P2-C4-C5-O6 -52°; C4-C5-O6-H32 80°; P2-C4-C7-C8 120°; C10-C11-N12-N13 21°; N13 on C14 axial; F18 on C17 equatorial; N21 on C20 equatorial", "energy_above_the_lowest_kcal_per_mol": 1.12}

C=C[C@@H](Sc1nnno1)Sc1onnc1Cl:

{"conformer": "1", "shape": "C1-C2-C3-S4 116°; C2-C3-S4-C5 -82°; C3-S4-C5-N6 -6°; C2-C3-S10-C11 175°; C3-S10-C11-O12 -46°", "energy_above_the_lowest_kcal_per_mol": 0.00}
{"conformer": "2", "shape": "C1-C2-C3-S4 116°; C2-C3-S4-C5 -167°; C3-S4-C5-N6 12°; C2-C3-S10-C11 -66°; C3-S10-C11-O12 81°", "energy_above_the_lowest_kcal_per_mol": 0.67}
{"conformer": "3", "shape": "C1-C2-C3-S4 129°; C2-C3-S4-C5 -160°; C3-S4-C5-N6 7°; C2-C3-S10-C11 66°; C3-S10-C11-O12 43°", "energy_above_the_lowest_kcal_per_mol": 0.70}
{"conformer": "4", "shape": "C1-C2-C3-S4 122°; C2-C3-S4-C5 -160°; C3-S4-C5-N6 5°; C2-C3-S10-C11 -50°; C3-S10-C11-O12 -27°", "energy_above_the_lowest_kcal_per_mol": 1.41}
{"conformer": "5", "shape": "C1-C2-C3-S4 121°; C2-C3-S4-C5 -158°; C3-S4-C5-N6 6°; C2-C3-S10-C11 -59°; C3-S10-C11-O12 -5°", "energy_above_the_lowest_kcal_per_mol": 1.48}

CC(=O)OCC[C@@H](Cl)c1ccc(N)cc1:

{"conformer": "1", "shape": "C1-C2-O4-C5 -177°; C2-O4-C5-C6 74°; O4-C5-C6-C7 54°; C5-C6-C7-Cl8 162°; C6-C7-C9-C10 -52°", "energy_above_the_lowest_kcal_per_mol": 0.00}
{"conformer": "2", "shape": "C1-C2-O4-C5 -180°; C2-O4-C5-C6 -179°; O4-C5-C6-C7 -61°; C5-C6-C7-Cl8 179°; C6-C7-C9-C10 117°", "energy_above_the_lowest_kcal_per_mol": 0.16}
{"conformer": "3", "shape": "C1-C2-O4-C5 180°; C2-O4-C5-C6 82°; O4-C5-C6-C7 59°; C5-C6-C7-Cl8 64°; C6-C7-C9-C10 -62°", "energy_above_the_lowest_kcal_per_mol": 0.40}
{"conformer": "4", "shape": "C1-C2-O4-C5 -180°; C2-O4-C5-C6 83°; O4-C5-C6-C7 60°; C5-C6-C7-Cl8 63°; C6-C7-C9-C10 -56°", "energy_above_the_lowest_kcal_per_mol": 0.47}
{"conformer": "5", "shape": "C1-C2-O4-C5 179°; C2-O4-C5-C6 -83°; O4-C5-C6-C7 -59°; C5-C6-C7-Cl8 176°; C6-C7-C9-C10 119°", "energy_above_the_lowest_kcal_per_mol": 0.52}

CCO[C@@]12COO[C@@H]1C[C@@](C=O)(NC(C)=O)CN2:

{"conformer": "1", "shape": "C1-C2-O3-C4 -178°; C2-O3-C4-C5 -170°; C9-C10-C11-O12 120°; C9-C10-N13-C14 66°; C10-N13-C14-C15 -179°; hydrogen bond N18-H···O16 2.10 Å", "energy_above_the_lowest_kcal_per_mol": 0.00}
{"conformer": "2", "shape": "C1-C2-O3-C4 -124°; C2-O3-C4-C5 -67°; C9-C10-C11-O12 120°; C9-C10-N13-C14 56°; C10-N13-C14-C15 -177°", "energy_above_the_lowest_kcal_per_mol": 0.20}
{"conformer": "3", "shape": "C1-C2-O3-C4 -65°; C2-O3-C4-C5 82°; C9-C10-C11-O12 118°; C9-C10-N13-C14 68°; C10-N13-C14-C15 -180°; hydrogen bond N18-H···O16 2.16 Å", "energy_above_the_lowest_kcal_per_mol": 0.89}
{"conformer": "4", "shape": "C1-C2-O3-C4 -176°; C2-O3-C4-C5 72°; C9-C10-C11-O12 120°; C9-C10-N13-C14 60°; C10-N13-C14-C15 -178°; O3 on C4 axial; C5 on C4 equatorial; O7 on C8 axial; C11 on C10 axial; N13 on C10 equatorial", "energy_above_the_lowest_kcal_per_mol": 0.96}
{"conformer": "5", "shape": "C1-C2-O3-C4 -100°; C2-O3-C4-C5 69°; C9-C10-C11-O12 118°; C9-C10-N13-C14 68°; C10-N13-C14-C15 -179°; hydrogen bond N18-H···O16 2.18 Å", "energy_above_the_lowest_kcal_per_mol": 1.25}